## Reaction enthalpies from bond strengths, computed (gas phase, 298.15 K, bond dissociation enthalpies in kJ/mol, machine-learned potential, ±2 kJ/mol)

BrC1CCCC(C2CC2)C1 + ammonia (N) -> aminocyclopropane (NC1CC1) + bromocyclohexane (BrC1CCCCC1): ΔH 45.6 kJ/mol
  broken: C-C in BrC1CCCC(C2CC2)C1 411.8, N-H in ammonia (N) 448.6
  formed: C-N in aminocyclopropane (NC1CC1) 400.2, C-H in bromocyclohexane (BrC1CCCCC1) 414.6

BrC1CCCC(c2ccccc2)C1 + chlorine (ClCl) -> hydrogen chloride (Cl) + Clc1ccccc1C1CCCC(Br)C1: ΔH -121.5 kJ/mol
  broken: H-C in BrC1CCCC(c2ccccc2)C1 470.8, Cl-Cl in chlorine (ClCl) 242.0
  formed: H-Cl in hydrogen chloride (Cl) 431.1, C-Cl in Clc1ccccc1C1CCCC(Br)C1 403.2

C#CC1CCCC(C#C)C1 + hydrogen ([H][H]) -> ethynylcyclohexane (C#CC1CCCCC1) + acetylene (C#C): ΔH -16.4 kJ/mol
  broken: C-C in C#CC1CCCC(C#C)C1 519.7, H-H in hydrogen ([H][H]) 435.4
  formed: C-H in ethynylcyclohexane (C#CC1CCCCC1) 414.3, C-H in acetylene (C#C) 557.2

C#CC1CCCC(C(C)C)C1 + chlorine (ClCl) -> hydrogen chloride (Cl) + C#CC1CCCC(C(C)C)C1Cl: ΔH -128.3 kJ/mol
  broken: H-C in C#CC1CCCC(C(C)C)C1 416.3, Cl-Cl in chlorine (ClCl) 242.0
  formed: H-Cl in hydrogen chloride (Cl) 431.1, C-Cl in C#CC1CCCC(C(C)C)C1Cl 355.5